**Computed conformers (gas phase, atoms numbered as in the SMILES, hydrogens last, machine-learned potential, ±0.4 kJ/mol)**

NC(=O)N1CCC[C@H]2[C@H]3CCS[C@@H](B(O)O)[C@H]3N[C@H]21:

{"conformer": "1", "shape": "H20-N1-C2-O3 -150°; N1-C2-N4-C5 175°; S12-C13-B14-O15 99°; C13-B14-O15-H35 -2°; C13-B14-O16-H36 178°; C8 on C9 equatorial; B14 on C13 equatorial; N18 on C17 axial; hydrogen bond N1-H···N18 2.26 Å; hydrogen bond O15-H···N18 1.89 Å", "energy_above_the_lowest_kj_per_mol": 0.0}
{"conformer": "2", "shape": "H20-N1-C2-O3 -13°; N1-C2-N4-C5 175°; S12-C13-B14-O15 15°; C13-B14-O15-H35 2°; C13-B14-O16-H36 -177°; C8 on C9 equatorial; B14 on C13 equatorial; N18 on C17 axial; hydrogen bond N1-H···N18 2.10 Å", "energy_above_the_lowest_kj_per_mol": 7.6}
{"conformer": "3", "shape": "H20-N1-C2-O3 -13°; N1-C2-N4-C5 173°; S12-C13-B14-O15 -72°; C13-B14-O15-H35 3°; C13-B14-O16-H36 -7°; C8 on C9 equatorial; B14 on C13 equatorial; N18 on C17 axial; hydrogen bond N1-H···N18 2.20 Å; hydrogen bond O16-H···N18 1.93 Å", "energy_above_the_lowest_kj_per_mol": 8.0}
{"conformer": "4", "shape": "H20-N1-C2-O3 -151°; N1-C2-N4-C5 176°; S12-C13-B14-O15 -162°; C13-B14-O15-H35 3°; C13-B14-O16-H36 2°; C8 on C9 equatorial; B14 on C13 equatorial; N18 on C17 axial; hydrogen bond N1-H···N18 2.11 Å", "energy_above_the_lowest_kj_per_mol": 21.1}
{"conformer": "5", "shape": "H20-N1-C2-O3 14°; N1-C2-N4-C5 -1°; S12-C13-B14-O15 153°; C13-B14-O15-H35 179°; C13-B14-O16-H36 -179°; C8 on C9 equatorial; B14 on C13 equatorial; N18 on C17 axial; hydrogen bond N18-H···O3 2.30 Å", "energy_above_the_lowest_kj_per_mol": 39.2}

NC(=O)N1CCC[C@H]2[C@H]3CCS[C@@H](B(O)O)[C@H]3N[C@@H]21:

{"conformer": "1", "shape": "H20-N1-C2-O3 161°; N1-C2-N4-C5 -162°; S12-C13-B14-O15 -26°; C13-B14-O15-H35 2°; C13-B14-O16-H36 177°; hydrogen bond N1-H···N18 2.12 Å", "energy_above_the_lowest_kj_per_mol": 0.0}
{"conformer": "2", "shape": "H20-N1-C2-O3 14°; N1-C2-N4-C5 -161°; S12-C13-B14-O15 -94°; C13-B14-O15-H35 178°; C13-B14-O16-H36 1°; hydrogen bond N1-H···N18 2.25 Å; hydrogen bond O16-H···N18 1.91 Å", "energy_above_the_lowest_kj_per_mol": 1.7}
{"conformer": "3", "shape": "H20-N1-C2-O3 160°; N1-C2-N4-C5 -162°; S12-C13-B14-O15 -85°; C13-B14-O15-H35 2°; C13-B14-O16-H36 -3°; hydrogen bond N1-H···N18 2.23 Å; hydrogen bond O16-H···N18 1.91 Å", "energy_above_the_lowest_kj_per_mol": 11.2}
{"conformer": "4", "shape": "H20-N1-C2-O3 12°; N1-C2-N4-C5 -163°; S12-C13-B14-O15 179°; C13-B14-O15-H35 -179°; C13-B14-O16-H36 -179°; hydrogen bond N1-H···N18 2.12 Å", "energy_above_the_lowest_kj_per_mol": 27.3}

C=C[C@H](O)O/C=C\C(C)(C)C:

{"conformer": "1", "shape": "C1-C2-C3-O4 124°; C2-C3-O4-H16 -53°; C2-C3-O5-C6 -170°; C3-O5-C6-C7 174°; C6-C7-C8-C9 -125°", "energy_above_the_lowest_kj_per_mol": 0.0}
{"conformer": "2", "shape": "C1-C2-C3-O4 -16°; C2-C3-O4-H16 -56°; C2-C3-O5-C6 -169°; C3-O5-C6-C7 175°; C6-C7-C8-C9 -137°", "energy_above_the_lowest_kj_per_mol": 0.7}
{"conformer": "3", "shape": "C1-C2-C3-O4 -111°; C2-C3-O4-H16 -55°; C2-C3-O5-C6 -171°; C3-O5-C6-C7 176°; C6-C7-C8-C9 179°", "energy_above_the_lowest_kj_per_mol": 0.8}